Conformers (calculated, gas phase, atoms numbered as in the SMILES, hydrogens last, from a machine-learned potential, ±0.1 kcal/mol)

C[C@H](CCF)OC(=O)C[S@](C)=O:

{"conformer": "1", "shape": "C1-C2-C3-C4 176°; C2-C3-C4-F5 -62°; C1-C2-O6-C7 -92°; C2-O6-C7-O8 4°; O6-C7-C9-S10 86°", "delta_e_kcal_per_mol": 0.00}
{"conformer": "2", "shape": "C1-C2-C3-C4 177°; C2-C3-C4-F5 -62°; C1-C2-O6-C7 -80°; C2-O6-C7-O8 -1°; O6-C7-C9-S10 -97°", "delta_e_kcal_per_mol": 1.73}
{"conformer": "3", "shape": "C1-C2-C3-C4 58°; C2-C3-C4-F5 56°; C1-C2-O6-C7 -158°; C2-O6-C7-O8 6°; O6-C7-C9-S10 97°", "delta_e_kcal_per_mol": 1.98}
{"conformer": "4", "shape": "C1-C2-C3-C4 71°; C2-C3-C4-F5 -71°; C1-C2-O6-C7 -90°; C2-O6-C7-O8 6°; O6-C7-C9-S10 94°", "delta_e_kcal_per_mol": 2.34}
{"conformer": "5", "shape": "C1-C2-C3-C4 -58°; C2-C3-C4-F5 75°; C1-C2-O6-C7 -78°; C2-O6-C7-O8 -2°; O6-C7-C9-S10 -75°", "delta_e_kcal_per_mol": 3.17}

C=CC[C@H]1CCCN[C@H]1NC=O:

{"conformer": "1", "shape": "C1-C2-C3-C4 -113°; C2-C3-C4-C5 -178°; N8-C9-N10-C11 -64°; C9-N10-C11-O12 -2°; C3 on C4 equatorial; N10 on C9 axial", "delta_e_kcal_per_mol": 0.00}
{"conformer": "2", "shape": "C1-C2-C3-C4 -13°; C2-C3-C4-C5 168°; N8-C9-N10-C11 -64°; C9-N10-C11-O12 -2°; C3 on C4 equatorial; N10 on C9 axial", "delta_e_kcal_per_mol": 1.01}
{"conformer": "3", "shape": "C1-C2-C3-C4 107°; C2-C3-C4-C5 61°; N8-C9-N10-C11 -170°; C9-N10-C11-O12 -10°; C3 on C4 axial; N10 on C9 equatorial", "delta_e_kcal_per_mol": 3.74}
{"conformer": "4", "shape": "C1-C2-C3-C4 -115°; C2-C3-C4-C5 -39°; N8-C9-N10-C11 -107°; C9-N10-C11-O12 -173°; C3 on C4 equatorial; N10 on C9 axial", "delta_e_kcal_per_mol": 3.78}
{"conformer": "5", "shape": "C1-C2-C3-C4 112°; C2-C3-C4-C5 65°; N8-C9-N10-C11 -132°; C9-N10-C11-O12 -11°; C3 on C4 equatorial; N10 on C9 axial", "delta_e_kcal_per_mol": 4.07}

C=CC[C@H]1CCCN[C@@H]1NC=O:

{"conformer": "1", "shape": "C1-C2-C3-C4 -103°; C2-C3-C4-C5 -50°; N8-C9-N10-C11 119°; C9-N10-C11-O12 5°; C3 on C4 equatorial; N10 on C9 equatorial", "delta_e_kcal_per_mol": 0.00}
{"conformer": "2", "shape": "C1-C2-C3-C4 131°; C2-C3-C4-C5 156°; N8-C9-N10-C11 134°; C9-N10-C11-O12 -3°; C3 on C4 equatorial; N10 on C9 equatorial", "delta_e_kcal_per_mol": 0.10}
{"conformer": "3", "shape": "C1-C2-C3-C4 10°; C2-C3-C4-C5 72°; N8-C9-N10-C11 130°; C9-N10-C11-O12 3°; C3 on C4 equatorial; N10 on C9 equatorial", "delta_e_kcal_per_mol": 0.40}
{"conformer": "4", "shape": "C1-C2-C3-C4 -99°; C2-C3-C4-C5 167°; N8-C9-N10-C11 121°; C9-N10-C11-O12 4°; C3 on C4 equatorial; N10 on C9 equatorial", "delta_e_kcal_per_mol": 1.13}
{"conformer": "5", "shape": "C1-C2-C3-C4 -120°; C2-C3-C4-C5 64°; N8-C9-N10-C11 -59°; C9-N10-C11-O12 -7°; C3 on C4 equatorial; N10 on C9 equatorial", "delta_e_kcal_per_mol": 1.21}

OCC/C=C/C=N/c1ccccc1:

{"conformer": "1", "shape": "H14-O1-C2-C3 -53°; O1-C2-C3-C4 65°; C2-C3-C4-C5 -107°; C4-C5-C6-N7 -179°; C6-N7-C8-C9 -139°", "delta_e_kcal_per_mol": 0.00}
{"conformer": "2", "shape": "H14-O1-C2-C3 75°; O1-C2-C3-C4 -63°; C2-C3-C4-C5 -110°; C4-C5-C6-N7 -179°; C6-N7-C8-C9 43°", "delta_e_kcal_per_mol": 1.16}
{"conformer": "3", "shape": "H14-O1-C2-C3 -177°; O1-C2-C3-C4 63°; C2-C3-C4-C5 121°; C4-C5-C6-N7 179°; C6-N7-C8-C9 -91°", "delta_e_kcal_per_mol": 1.99}
{"conformer": "4", "shape": "H14-O1-C2-C3 57°; O1-C2-C3-C4 -67°; C2-C3-C4-C5 -13°; C4-C5-C6-N7 -179°; C6-N7-C8-C9 -92°", "delta_e_kcal_per_mol": 2.49}
{"conformer": "5", "shape": "H14-O1-C2-C3 -66°; O1-C2-C3-C4 -175°; C2-C3-C4-C5 -117°; C4-C5-C6-N7 179°; C6-N7-C8-C9 -91°", "delta_e_kcal_per_mol": 2.55}

C#CC[C@H](O)[C@@H](O)C[Si](C)(C)C:

{"conformer": "1", "shape": "C2-C3-C4-O5 -56°; C3-C4-O5-H17 57°; C3-C4-C6-O7 177°; C4-C6-O7-H19 -46°; C4-C6-C8-Si9 -171°; hydrogen bond O7-H···O5 2.16 Å", "delta_e_kcal_per_mol": 0.00}
{"conformer": "2", "shape": "C2-C3-C4-O5 -55°; C3-C4-O5-H17 47°; C3-C4-C6-O7 64°; C4-C6-O7-H19 51°; C4-C6-C8-Si9 -174°; hydrogen bond O7-H···O5 2.23 Å", "delta_e_kcal_per_mol": 0.50}
{"conformer": "3", "shape": "C2-C3-C4-O5 -170°; C3-C4-O5-H17 -80°; C3-C4-C6-O7 66°; C4-C6-O7-H19 163°; C4-C6-C8-Si9 67°; hydrogen bond O5-H···O7 2.18 Å", "delta_e_kcal_per_mol": 1.62}
{"conformer": "4", "shape": "C2-C3-C4-O5 -58°; C3-C4-O5-H17 57°; C3-C4-C6-O7 178°; C4-C6-O7-H19 -48°; C4-C6-C8-Si9 -55°; hydrogen bond O7-H···O5 2.19 Å", "delta_e_kcal_per_mol": 1.65}
{"conformer": "5", "shape": "C2-C3-C4-O5 69°; C3-C4-O5-H17 -95°; C3-C4-C6-O7 81°; C4-C6-O7-H19 -66°; C4-C6-C8-Si9 82°; hydrogen bond O5-H···O7 2.08 Å", "delta_e_kcal_per_mol": 2.19}

Nc1nc2ccc(C(=O)O)cc2[nH]1:

{"conformer": "1", "shape": "H14-N1-C2-N3 12°; C6-C7-C8-O9 180°; C7-C8-O10-H18 -180°", "delta_e_kcal_per_mol": 0.00}
{"conformer": "2", "shape": "H14-N1-C2-N3 -12°; C6-C7-C8-O9 0°; C7-C8-O10-H18 -180°", "delta_e_kcal_per_mol": 0.26}
{"conformer": "3", "shape": "H14-N1-C2-N3 -12°; C6-C7-C8-O9 163°; C7-C8-O10-H18 -7°", "delta_e_kcal_per_mol": 5.56}
{"conformer": "4", "shape": "H14-N1-C2-N3 141°; C6-C7-C8-O9 -24°; C7-C8-O10-H18 -10°", "delta_e_kcal_per_mol": 6.85}